## Reaction enthalpies from bond strengths, calculated (gas phase, 298.15 K, bond dissociation enthalpies in kJ/mol, ±2 kJ/mol)

CCc1ccc(S)o1 + O → CC(O)c1ccc(S)o1 + [H][H]; broken C-H in CCc1ccc(S)o1 352, O-H in O 496; formed C-O in CC(O)c1ccc(S)o1 329, H-H in [H][H] 435; ΔH 848 - 764 = 84 kJ/mol

CCc1ccc([N+](=O)[O-])o1 + ClCl → Cl + CCc1oc([N+](=O)[O-])cc1Cl; broken H-C in CCc1ccc([N+](=O)[O-])o1 504, Cl-Cl in ClCl 242; formed H-Cl in Cl 431, C-Cl in CCc1oc([N+](=O)[O-])cc1Cl 422; ΔH 746 - 853 = -107 kJ/mol